Calculated isomers (isolated molecules, 298.15 K, machine-learned potential, ±0.2 kcal/mol)

**C4H9NOS**

isomer: relative enthalpy (kcal/mol)
C[S@](=O)C/C=C\N: 0.0
C[S@](=O)C/C=C/N: 4.0

**C5H8F3N**

C/N=C(\C)CC(F)(F)F: 0.0
C/N=C(/C)CC(F)(F)F: 1.0

**C14H14O**

C#C/C=C\[C@H]1C[C@@H]1c1ccc(OC)cc1: 0.0
C#C/C=C\[C@H]1C[C@H]1c1ccc(OC)cc1: 0.1
C#C/C=C/[C@H]1C[C@@H]1c1ccc(OC)cc1: 0.4
C#C/C=C/[C@H]1C[C@H]1c1ccc(OC)cc1: 0.6

**C9H19NO4**

CCO[C@]1(CO)CC[C@H](C)[C@@H](NO)O1: 0.0
CCO[C@]1(CO)CC[C@@H](C)[C@H](NO)O1: 2.9
CCO[C@]1(CO)CC[C@@H](C)[C@@H](NO)O1: 3.8
CCO[C@]1(CO)CC[C@H](C)[C@H](NO)O1: 4.6